Computed proton affinities (gas phase, 298.15 K, machine-learned potential, ±3 kJ/mol)

O=C(O)c1n[nH]cc1C=C(C=NO)Sc1cccc(S)c1

ion formed: atom, proton affinity (kJ/mol)
O=C(O)c1n[nH]cc1C=C(C=[NH+]O)Sc1cccc(S)c1: N, 909.0
O=C(O)c1[nH+][nH]cc1C=C(C=NO)Sc1cccc(S)c1: N, 882.2
ON=CC(=Cc1c[nH]nc1C(O)=[OH+])Sc1cccc(S)c1: O, 868.8
O=C(O)c1n[nH]cc1C=C(C=NO)[SH+]c1cccc(S)c1: S, 851.3
O=C([OH2+])c1n[nH]cc1C=C(C=NO)Sc1cccc(S)c1: O, 802.2
O=C(O)c1n[nH]cc1C=C(C=NO)Sc1cccc([SH2+])c1: S, 779.0

O=C(O)c1nc(O)n[nH]1

O=C(O)c1[nH]nc(O)[nH+]1: N, 873.0
O=C(O)c1nc(O)[nH+][nH]1: N, 841.6
OC(=[OH+])c1nc(O)n[nH]1: O, 788.1
O=C([OH2+])c1nc(O)n[nH]1: O, 708.7
O=C(O)c1nc([OH2+])n[nH]1: O, 683.7